Bond dissociation enthalpy by substituent, calculated (isolated molecules, 298.15 K, ±3 kJ/mol)

substituent	molecule	product	bond dissociation enthalpy (kJ/mol)
mercapto	O=S(=O)(O)Oc1cccc(CS)c1	O=S(=O)(O)Oc1cccc([CH]S)c1 + [H]	353
cyclopropyl	O=S(=O)(O)Oc1cccc(CC2CC2)c1	O=S(=O)(O)Oc1cccc([CH]C2CC2)c1 + [H]	360
acetoxy	CC(=O)OCc1cccc(OS(=O)(=O)O)c1	CC(=O)O[CH]c1cccc(OS(=O)(=O)O)c1 + [H]	362
H	Cc1cccc(OS(=O)(=O)O)c1	[CH2]c1cccc(OS(=O)(=O)O)c1 + [H]	377
hydroxymethyl	O=S(=O)(O)Oc1cccc(CCO)c1	O=S(=O)(O)Oc1cccc([CH]CO)c1 + [H]	379
tert-butyl	CC(C)(C)Cc1cccc(OS(=O)(=O)O)c1	CC(C)(C)[CH]c1cccc(OS(=O)(=O)O)c1 + [H]	387
methylsulfonyl	CS(=O)(=O)Cc1cccc(OS(=O)(=O)O)c1	CS(=O)(=O)[CH]c1cccc(OS(=O)(=O)O)c1 + [H]	402

substituent	molecule	product	bond dissociation enthalpy (kJ/mol)
tert-butyl	CC(C)(C)c1cnccc1C(F)(F)F	CC(C)(C)c1[c]nccc1C(F)(F)F + [H]	437
methylthio	CSc1cnccc1C(F)(F)F	CSc1[c]nccc1C(F)(F)F + [H]	442
dimethylamino	CN(C)c1cnccc1C(F)(F)F	CN(C)c1[c]nccc1C(F)(F)F + [H]	443
acetamido	CC(=O)Nc1cnccc1C(F)(F)F	CC(=O)Nc1[c]nccc1C(F)(F)F + [H]	444
vinyl	C=Cc1cnccc1C(F)(F)F	C=Cc1[c]nccc1C(F)(F)F + [H]	446
hydroxy	Oc1cnccc1C(F)(F)F	Oc1[c]nccc1C(F)(F)F + [H]	446
ethyl	CCc1cnccc1C(F)(F)F	CCc1[c]nccc1C(F)(F)F + [H]	449
benzyl	FC(F)(F)c1ccncc1Cc1ccccc1	FC(F)(F)c1ccn[c]c1Cc1ccccc1 + [H]	451
phenyl	FC(F)(F)c1ccncc1-c1ccccc1	FC(F)(F)c1ccn[c]c1-c1ccccc1 + [H]	451
methyl	Cc1cnccc1C(F)(F)F	Cc1[c]nccc1C(F)(F)F + [H]	451
H	FC(F)(F)c1ccncc1	FC(F)(F)c1c[c]ncc1 + [H]	452
acetoxy	CC(=O)Oc1cnccc1C(F)(F)F	CC(=O)Oc1[c]nccc1C(F)(F)F + [H]	454
fluoro	Fc1cnccc1C(F)(F)F	Fc1[c]nccc1C(F)(F)F + [H]	455
carboxy	O=C(O)c1cnccc1C(F)(F)F	O=C(O)c1[c]nccc1C(F)(F)F + [H]	456
ethynyl	C#Cc1cnccc1C(F)(F)F	C#Cc1[c]nccc1C(F)(F)F + [H]	456
bromo	FC(F)(F)c1ccncc1Br	FC(F)(F)c1ccn[c]c1Br + [H]	456
methoxycarbonyl	COC(=O)c1cnccc1C(F)(F)F	COC(=O)c1[c]nccc1C(F)(F)F + [H]	457
chloro	FC(F)(F)c1ccncc1Cl	FC(F)(F)c1ccn[c]c1Cl + [H]	457
methylsulfonyl	CS(=O)(=O)c1cnccc1C(F)(F)F	CS(=O)(=O)c1[c]nccc1C(F)(F)F + [H]	459
formyl	O=Cc1cnccc1C(F)(F)F	O=Cc1[c]nccc1C(F)(F)F + [H]	459

substituent	molecule	product	bond dissociation enthalpy (kJ/mol)
formyl	CN(C)C(C=O)NC(=O)c1ccccc1	CN(C)[CH]C=O + [NH]C(=O)c1ccccc1	313
ethynyl	C#CC(NC(=O)c1ccccc1)N(C)C	C#C[CH]N(C)C + [NH]C(=O)c1ccccc1	321
acetyl	CC(=O)C(NC(=O)c1ccccc1)N(C)C	CC(=O)[CH]N(C)C + [NH]C(=O)c1ccccc1	327
methoxycarbonyl	COC(=O)C(NC(=O)c1ccccc1)N(C)C	COC(=O)[CH]N(C)C + [NH]C(=O)c1ccccc1	330
carboxy	CN(C)C(NC(=O)c1ccccc1)C(=O)O	CN(C)[CH]C(=O)O + [NH]C(=O)c1ccccc1	335
trifluoromethyl	CN(C)C(NC(=O)c1ccccc1)C(F)(F)F	CN(C)[CH]C(F)(F)F + [NH]C(=O)c1ccccc1	360
methylthio	CSC(NC(=O)c1ccccc1)N(C)C	CS[CH]N(C)C + [NH]C(=O)c1ccccc1	360
mercapto	CN(C)C(S)NC(=O)c1ccccc1	CN(C)[CH]S + [NH]C(=O)c1ccccc1	361
methylsulfonyl	CN(C)C(NC(=O)c1ccccc1)S(C)(=O)=O	CN(C)[CH]S(C)(=O)=O + [NH]C(=O)c1ccccc1	362
cyclopropyl	CN(C)C(NC(=O)c1ccccc1)C1CC1	CN(C)[CH]C1CC1 + [NH]C(=O)c1ccccc1	372
H	CN(C)CNC(=O)c1ccccc1	[CH2]N(C)C + [NH]C(=O)c1ccccc1	372
tert-butyl	CN(C)C(NC(=O)c1ccccc1)C(C)(C)C	CN(C)[CH]C(C)(C)C + [NH]C(=O)c1ccccc1	377
hydroxymethyl	CN(C)C(CO)NC(=O)c1ccccc1	CN(C)[CH]CO + [NH]C(=O)c1ccccc1	378
isopropyl	CC(C)C(NC(=O)c1ccccc1)N(C)C	CC(C)[CH]N(C)C + [NH]C(=O)c1ccccc1	379
dimethylamino	CN(C)C(NC(=O)c1ccccc1)N(C)C	CN(C)[CH]N(C)C + [NH]C(=O)c1ccccc1	381
acetamido	CC(=O)NC(NC(=O)c1ccccc1)N(C)C	CC(=O)N[CH]N(C)C + [NH]C(=O)c1ccccc1	387
amino	CN(C)C(N)NC(=O)c1ccccc1	CN(C)[CH]N + [NH]C(=O)c1ccccc1	388
acetoxy	CC(=O)OC(NC(=O)c1ccccc1)N(C)C	CC(=O)O[CH]N(C)C + [NH]C(=O)c1ccccc1	391
methoxy	COC(NC(=O)c1ccccc1)N(C)C	CO[CH]N(C)C + [NH]C(=O)c1ccccc1	392
hydroxy	CN(C)C(O)NC(=O)c1ccccc1	CN(C)[CH]O + [NH]C(=O)c1ccccc1	404